Conformers (calculated, gas phase, atoms numbered as in the SMILES, hydrogens last, machine-learned potential, ±0.1 kcal/mol)

C=CC1=C[C@H](C(=O)O)C1:

conformer: shape | energy above the lowest (kcal/mol)
1: C1-C2-C3-C4 -179°; C4-C5-C6-O7 -98°; C5-C6-O8-H15 -178° | 0.00
2: C1-C2-C3-C4 -179°; C4-C5-C6-O7 -3°; C5-C6-O8-H15 178° | 0.45
3: C1-C2-C3-C4 -8°; C4-C5-C6-O7 -97°; C5-C6-O8-H15 -178° | 2.71
4: C1-C2-C3-C4 3°; C4-C5-C6-O7 -96°; C5-C6-O8-H15 -178° | 2.72
5: C1-C2-C3-C4 -179°; C4-C5-C6-O7 151°; C5-C6-O8-H15 4° | 3.23

C=CC1=C[C@H](C(C)=O)C1:

1: C1-C2-C3-C4 180°; C4-C5-C6-C7 -31° | 0.00
2: C1-C2-C3-C4 -179°; C4-C5-C6-C7 79° | 0.06
3: C1-C2-C3-C4 -179°; C4-C5-C6-C7 -62° | 0.34
4: C1-C2-C3-C4 3°; C4-C5-C6-C7 80° | 2.82
5: C1-C2-C3-C4 2°; C4-C5-C6-C7 13° | 3.86

C=CC1=C[C@H](CN)C1:

1: C1-C2-C3-C4 -180°; C4-C5-C6-N7 -170°; C5-C6-N7-H16 -60° | 0.00
2: C1-C2-C3-C4 -179°; C4-C5-C6-N7 71°; C5-C6-N7-H16 176° | 0.22
3: C1-C2-C3-C4 -180°; C4-C5-C6-N7 -170°; C5-C6-N7-H16 176° | 0.27
4: C1-C2-C3-C4 -179°; C4-C5-C6-N7 -48°; C5-C6-N7-H16 -62° | 0.30
5: C1-C2-C3-C4 -179°; C4-C5-C6-N7 -52°; C5-C6-N7-H16 60° | 0.30

C=CC1=C[C@H](CO)C1:

1: C1-C2-C3-C4 -179°; C4-C5-C6-O7 -52°; C5-C6-O7-H16 46° | 0.00
2: C1-C2-C3-C4 -179°; C4-C5-C6-O7 -172°; C5-C6-O7-H16 60° | 0.53
3: C1-C2-C3-C4 -179°; C4-C5-C6-O7 -171°; C5-C6-O7-H16 179° | 0.75
4: C1-C2-C3-C4 -179°; C4-C5-C6-O7 -40°; C5-C6-O7-H16 -33° | 1.55
5: C1-C2-C3-C4 180°; C4-C5-C6-O7 -50°; C5-C6-O7-H16 -179° | 1.69

C=CC1=C[C@H](COC)C1:

1: C1-C2-C3-C4 -179°; C4-C5-C6-O7 -172°; C5-C6-O7-C8 178° | 0.00
2: C1-C2-C3-C4 -180°; C4-C5-C6-O7 71°; C5-C6-O7-C8 -179° | 0.04
3: C1-C2-C3-C4 -180°; C4-C5-C6-O7 -48°; C5-C6-O7-C8 -178° | 0.89
4: C1-C2-C3-C4 -180°; C4-C5-C6-O7 -167°; C5-C6-O7-C8 -75° | 1.15
5: C1-C2-C3-C4 -180°; C4-C5-C6-O7 -53°; C5-C6-O7-C8 93° | 1.82

C=CC1=C[C@H]([S@](C)=O)C1:

1: C1-C2-C3-C4 -180°; C4-C5-S6-C7 -176° | 0.00
2: C1-C2-C3-C4 -180°; C4-C5-S6-C7 66° | 0.07
3: C1-C2-C3-C4 -179°; C4-C5-S6-C7 -42° | 0.66
4: C1-C2-C3-C4 3°; C4-C5-S6-C7 -176° | 2.65
5: C1-C2-C3-C4 3°; C4-C5-S6-C7 -42° | 3.38